Acidities, calculated (gas phase, 298.15 K, ±2 kJ/mol):

O=C(O)CCC(O)F:

ion formed	atom	deprotonation enthalpy (kJ/mol)
O=C([O-])CCC(O)F	O	1378
O=C(O)[CH-]CC(O)F	C	1482

CCc1nc(-c2ccccc2)c[nH]1:

ion formed	atom	deprotonation enthalpy (kJ/mol)
CCc1nc(-c2ccccc2)c[n-]1	N	1432

Nc1ccc(CN(C=O)C[SiH3])cc1:

ion formed	atom	deprotonation enthalpy (kJ/mol)
[NH-]c1ccc(CN(C=O)C[SiH3])cc1	N	1492

CCCCCCCO:

ion formed	atom	deprotonation enthalpy (kJ/mol)
CCCCCCC[O-]	O	1572

CC(=O)[N+](=O)[O-]:

ion formed	atom	deprotonation enthalpy (kJ/mol)
[CH2-]C(=O)[N+](=O)[O-]	C	1426

COC(=O)CC(N)(C#N)Cc1ccccc1:

ion formed	atom	deprotonation enthalpy (kJ/mol)
COC(=O)[CH-]C(N)(C#N)Cc1ccccc1	C	1477
COC(=O)CC([NH-])(C#N)Cc1ccccc1	N	1549

NC=COP(=O)(O)O:

ion formed	atom	deprotonation enthalpy (kJ/mol)
NC=COP(=O)([O-])O	O	1361

O=C1C(c2cccs2)CCC1C(F)(F)F:

ion formed	atom	deprotonation enthalpy (kJ/mol)
O=C1[C-](c2cccs2)CCC1C(F)(F)F	C	1406
O=C1[C-](C(F)(F)F)CCC1c1cccs1	C	1435

CC(C)(CC(F)F)N1c2nc(F)c(S)cc2CC1C(F)(F)F:

ion formed	atom	deprotonation enthalpy (kJ/mol)
CC(C)(CC(F)F)N1c2nc(F)c([S-])cc2CC1C(F)(F)F	S	1376

C#CCOOC:

ion formed	atom	deprotonation enthalpy (kJ/mol)
[C-]#CCOOC	C	1557